Isomers of C7H9NO5 (computed, gas phase, 298.15 K, ±0.2 kcal/mol):

isomer: ΔH relative to the lowest isomer listed (kcal/mol)
COC(=O)COC(=O)/C=C/C(N)=O: 0.0
COC(=O)COC(=O)/C=C\C(N)=O: 1.9